Geometry (computed, gas phase, Å, at the energy minimum):

CC(C)(C)c1sc(/C=N/O)cc1S(=O)(=O)Nc1cnco1, C12H15N3O4S2

36
CC(C)(C)c1sc(/C=N/O)cc1S(=O)(=O)Nc1cnco1
C 0.931 0.966 -3.105
C 1.476 0.296 -1.836
C 2.921 0.762 -1.632
C 1.503 -1.226 -2.007
C 0.613 0.709 -0.652
S 1.265 1.855 0.459
C -0.165 1.915 1.406
C -0.283 2.741 2.588
N 0.714 3.438 2.980
O 0.388 4.155 4.130
C -1.124 1.089 0.893
C -0.684 0.402 -0.274
S -1.820 -0.717 -1.002
O -1.660 -0.815 -2.416
O -3.091 -0.414 -0.432
N -1.283 -2.189 -0.431
C -1.557 -2.525 0.886
C -0.897 -2.295 2.041
N -1.656 -2.775 3.100
C -2.705 -3.267 2.532
O -2.740 -3.152 1.189
H 0.955 2.051 -3.001
H -0.089 0.653 -3.308
H 1.557 0.689 -3.954
H 3.367 0.314 -0.743
H 3.510 0.459 -2.496
H 2.992 1.847 -1.549
H 1.806 -1.718 -1.083
H 2.230 -1.476 -2.781
H 0.539 -1.615 -2.316
H -1.226 2.751 3.128
H 1.205 4.619 4.329
H -2.109 0.962 1.314
H -1.402 -2.910 -1.131
H 0.058 -1.820 2.179
H -3.540 -3.761 2.997

Rotational constants (GHz): 0.302, 0.227, 0.156

CC(C)(C)c1sc(N)cc1[Si@](C)(CF)CBr, C11H19BrFNSSi

35
CC(C)(C)c1sc(N)cc1[Si@](C)(CF)CBr
C 0.740 0.702 2.505
C 0.018 1.483 1.400
C -1.485 1.204 1.450
C 0.212 2.977 1.670
C 0.592 1.091 0.048
S 1.752 2.165 -0.677
C 2.033 1.107 -2.001
N 2.876 1.502 -3.047
C 1.256 -0.007 -1.904
C 0.420 -0.038 -0.728
Si -0.666 -1.544 -0.522
C -0.663 -2.379 1.147
C -0.040 -2.884 -1.704
F -0.218 -2.512 -3.048
C -2.401 -1.138 -1.124
Br -3.568 -2.697 -0.948
H 1.803 0.941 2.502
H 0.635 -0.371 2.365
H 0.330 0.966 3.481
H -1.714 0.146 1.348
H -2.002 1.746 0.658
H -1.886 1.531 2.411
H 1.268 3.248 1.697
H -0.216 3.225 2.641
H -0.281 3.586 0.912
H 3.776 1.832 -2.731
H 3.001 0.763 -3.721
H 1.259 -0.780 -2.658
H -1.118 -1.794 1.943
H -1.217 -3.316 1.069
H 0.360 -2.614 1.444
H 1.020 -3.103 -1.560
H -0.599 -3.810 -1.551
H -2.387 -0.896 -2.184
H -2.889 -0.334 -0.584

Rotational constants (GHz): 0.487, 0.202, 0.161

CC(C)(C)c1snnc1O, C6H10N2OS

20
CC(C)(C)c1snnc1O
C 0.805 -1.176 0.952
C 0.357 0.210 0.478
C 1.439 0.827 -0.414
C 0.128 1.110 1.690
C -0.915 0.071 -0.322
S -2.408 0.792 0.035
N -3.191 0.148 -1.283
N -2.386 -0.587 -1.986
C -1.133 -0.645 -1.478
O -0.198 -1.380 -2.117
H 1.731 -1.087 1.519
H 0.979 -1.840 0.107
H 0.049 -1.626 1.595
H 2.369 0.919 0.148
H 1.141 1.819 -0.751
H 1.625 0.206 -1.289
H -0.182 2.111 1.387
H -0.633 0.696 2.353
H 1.053 1.203 2.258
H -0.631 -1.772 -2.883

Rotational constants (GHz): 1.731, 1.074, 0.775